## Conformers, computed (isolated molecules, atoms numbered as in the SMILES, hydrogens last, from a machine-learned potential, ±0.4 kJ/mol)

### COC/C=C/C=C\C=C\C(=O)OC

| conformer | shape | energy above the lowest (kJ/mol) |
| --- | --- | --- |
| 1 | C1-O2-C3-C4 180°; O2-C3-C4-C5 0°; C4-C5-C6-C7 180°; C6-C7-C8-C9 180°; C8-C9-C10-O11 0° | 0.0 |
| 2 | C1-O2-C3-C4 71°; O2-C3-C4-C5 -123°; C4-C5-C6-C7 180°; C6-C7-C8-C9 180°; C8-C9-C10-O11 1° | 0.6 |
| 3 | C1-O2-C3-C4 -70°; O2-C3-C4-C5 123°; C4-C5-C6-C7 -180°; C6-C7-C8-C9 -180°; C8-C9-C10-O11 179° | 3.7 |
| 4 | C1-O2-C3-C4 79°; O2-C3-C4-C5 123°; C4-C5-C6-C7 -178°; C6-C7-C8-C9 -180°; C8-C9-C10-O11 1° | 7.3 |
| 5 | C1-O2-C3-C4 180°; O2-C3-C4-C5 1°; C4-C5-C6-C7 42°; C6-C7-C8-C9 -174°; C8-C9-C10-O11 -2° | 12.4 |

### c1cncc(CNc2nnn[nH]2)c1

| conformer | shape | energy above the lowest (kJ/mol) |
| --- | --- | --- |
| 1 | C4-C5-C6-N7 -93°; C5-C6-N7-C8 -78°; C6-N7-C8-N9 -16° | 0.0 |
| 2 | C4-C5-C6-N7 136°; C5-C6-N7-C8 -73°; C6-N7-C8-N9 -150° | 1.2 |
| 3 | C4-C5-C6-N7 48°; C5-C6-N7-C8 72°; C6-N7-C8-N9 146° | 4.0 |
| 4 | C4-C5-C6-N7 108°; C5-C6-N7-C8 177°; C6-N7-C8-N9 -12° | 4.8 |
| 5 | C4-C5-C6-N7 -85°; C5-C6-N7-C8 81°; C6-N7-C8-N9 17° | 5.4 |

### C[C@@H]1[C@@H](C(F)F)[C@@H](N)C[C@H]1C(F)F

| conformer | shape | energy above the lowest (kJ/mol) |
| --- | --- | --- |
| 1 | C2-C3-C4-F5 172°; C3-C7-N8-H21 168°; C9-C10-C11-F12 -62° | 0.0 |
| 2 | C2-C3-C4-F5 58°; C3-C7-N8-H21 -63°; C9-C10-C11-F12 -63° | 3.7 |
| 3 | C2-C3-C4-F5 -56°; C3-C7-N8-H21 -165°; C9-C10-C11-F12 -63° | 6.5 |
| 4 | C2-C3-C4-F5 -180°; C3-C7-N8-H21 -164°; C9-C10-C11-F12 60° | 7.2 |
| 5 | C2-C3-C4-F5 -170°; C3-C7-N8-H21 -71°; C9-C10-C11-F12 57° | 9.2 |